Enthalpies of isomers of C15H19N3O2S, calculated (gas phase, 298.15 K, ±1.3 kJ/mol)

isomer: ΔH relative to the lowest isomer listed (kJ/mol)
- CS[C@]1(CC(=O)c2cc3ncncc3[nH]2)CCC[C@@H](O)C1: 0.0
- CS[C@]1(CC(=O)c2cc3ncncc3[nH]2)CCC[C@H](O)C1: 4.1